Conformers of O=Cc1cccc(/N=N/[C@H]2CNCC[C@H]2CNC2CCCCC2)c1 (computed, gas phase, atoms numbered as in the SMILES, hydrogens last, ±0.1 kcal/mol)

conformer: shape, relative energy (kcal/mol)
1: O1-C2-C3-C4 -180°; C6-C7-N8-N9 -13°; N8-N9-C10-C11 122°; C14-C15-C16-N17 -63°; C15-C16-N17-C18 -174°; N9 on C10 axial; C16 on C15 equatorial; N17 on C18 equatorial, 0.00
2: O1-C2-C3-C4 180°; C6-C7-N8-N9 175°; N8-N9-C10-C11 106°; C14-C15-C16-N17 -168°; C15-C16-N17-C18 -90°; N9 on C10 axial; C16 on C15 equatorial; N17 on C18 equatorial, 1.27
3: O1-C2-C3-C4 0°; C6-C7-N8-N9 8°; N8-N9-C10-C11 109°; C14-C15-C16-N17 -180°; C15-C16-N17-C18 76°; N9 on C10 axial; C16 on C15 equatorial; N17 on C18 equatorial, 1.42
4: O1-C2-C3-C4 0°; C6-C7-N8-N9 -3°; N8-N9-C10-C11 -91°; C14-C15-C16-N17 177°; C15-C16-N17-C18 -163°; N9 on C10 axial; C16 on C15 equatorial; N17 on C18 equatorial, 1.45
5: O1-C2-C3-C4 0°; C6-C7-N8-N9 12°; N8-N9-C10-C11 115°; C14-C15-C16-N17 -174°; C15-C16-N17-C18 -162°, 5.76